Distorted molecules, computed positions (Å) and forces (eV/Å, ±0.009). Atoms in the order of the SMILES, hydrogens last

C=C[C@@H](OC(=O)CC(=O)O)c1ccc(OC)cc1

Energy above the relaxed shape: 0.542 eV

atom	x (Å)	y (Å)	z (Å)	Fx (eV/Å)	Fy (eV/Å)	Fz (eV/Å)
C1	3.359	0.165	-0.009	3.821	0.742	2.428
C2	2.366	0.016	-0.798	-1.853	-0.219	-3.585
C3	1.015	-0.506	-0.485	-0.445	-0.523	-0.018
O4	0.961	-0.922	0.899	-0.435	1.981	-0.090
C5	1.302	-2.122	1.192	0.139	-2.334	0.167
O6	1.590	-2.991	0.376	0.010	0.469	0.344
C7	1.269	-2.338	2.679	-0.619	-0.396	0.975
C8	1.323	-3.790	3.237	0.470	0.768	-2.318
O9	1.107	-4.017	4.374	-0.286	-0.241	1.421
O10	1.659	-4.737	2.354	0.055	0.085	-0.516
C11	-0.082	0.495	-0.699	0.967	0.411	-0.131
C12	0.094	1.797	-0.232	-2.039	1.077	-0.251
C13	-0.939	2.755	-0.438	1.111	-2.369	-0.484
C14	-2.074	2.340	-1.172	-0.394	3.412	1.060
O15	-3.019	3.389	-1.305	1.180	-1.634	0.164
C16	-4.176	3.027	-2.017	-0.473	1.534	-0.475
C17	-2.215	1.086	-1.668	-0.751	-0.977	-0.837
C18	-1.180	0.181	-1.456	-0.603	-1.370	-0.048
H19	3.308	-0.061	1.068	-0.005	0.130	-0.587
H20	4.356	0.540	-0.380	-1.300	-0.470	0.457
H21	2.507	0.232	-1.887	-0.250	-0.099	0.993
H22	0.821	-1.405	-1.072	0.053	0.107	-0.137
H23	0.399	-1.849	3.165	0.398	-0.265	-0.592
H24	2.115	-1.809	3.098	0.399	0.071	0.124
H25	1.755	-4.354	1.436	-0.168	-0.052	0.958
H26	0.979	2.043	0.306	0.468	0.288	0.301
H27	-0.837	3.756	-0.099	-0.112	0.579	0.189
H28	-3.920	2.774	-3.050	-0.142	-0.229	0.080
H29	-4.720	2.235	-1.522	-0.187	-0.225	0.017
H30	-4.790	3.961	-2.052	0.361	-0.910	0.098
H31	-3.124	0.796	-2.216	0.686	0.092	0.288
H32	-1.273	-0.856	-1.809	-0.055	0.566	0.006

Bond to hydrogen, length, relaxed length, force on H away from its neighbour:
C1–H19 1.102 1.082 -0.600
C1–H20 1.128 1.078 -1.456
C2–H21 1.119 1.082 -1.017
C3–H22 1.091 1.090 -0.024
C7–H23 1.110 1.087 -0.688
C7–H24 1.082 1.092 0.395
O10–H25 0.999 0.978 -0.916
C12–H26 1.065 1.083 0.608
C13–H27 1.062 1.080 0.595
C16–H28 1.094 1.091 -0.056
C16–H29 1.081 1.090 0.267
C16–H30 1.118 1.083 -0.961
C17–H31 1.100 1.080 -0.734
C18–H32 1.099 1.082 -0.531

CNC(=O)CC(C)C

Energy above the relaxed shape: 5.089 eV

atom	x (Å)	y (Å)	z (Å)	Fx (eV/Å)	Fy (eV/Å)	Fz (eV/Å)
C1	-2.970	1.473	0.620	-2.542	-0.766	-1.175
N2	-1.551	1.416	0.413	-0.853	-1.322	-0.515
C3	-0.995	0.559	-0.458	-3.365	-3.597	-3.846
O4	-1.763	-0.321	-1.292	3.878	4.945	4.786
C5	0.507	0.560	-0.563	-0.275	0.047	-1.492
C6	0.990	-0.901	-0.595	7.120	7.848	11.673
C7	0.669	-1.492	1.025	2.632	0.462	-5.787
C8	2.655	-0.798	-0.801	-4.373	-5.044	15.230
H9	-3.282	2.239	1.358	0.593	-0.503	-0.397
H10	-3.475	0.463	0.886	1.264	1.540	-0.262
H11	-3.431	1.741	-0.379	0.298	-0.229	1.160
H12	-1.007	1.976	1.012	0.964	0.357	0.405
H13	0.746	0.967	-1.597	-0.257	0.063	1.275
H14	0.979	1.221	0.256	-0.484	-1.283	-1.294
H15	0.696	-1.491	-1.210	-4.317	-6.571	-7.478
H16	1.067	-2.444	0.963	0.735	-2.117	0.221
H17	-0.324	-1.566	1.106	-3.740	0.080	0.685
H18	1.193	-0.972	1.729	1.017	1.742	1.699
H19	3.084	-1.781	-0.619	0.000	-0.053	-0.480
H20	3.217	-0.131	0.053	-1.770	-1.375	-1.718
H21	2.879	-0.421	-1.551	3.478	5.781	-12.689

Bond to hydrogen, length, relaxed length, force on H away from its neighbour:
C1–H9 1.108 1.086 -0.779
C1–H10 1.160 1.089 -1.951
C1–H11 1.132 1.088 -1.199
N2–H12 0.984 1.001 0.983
C5–H13 1.137 1.091 -1.191
C5–H14 1.153 1.094 -1.852
C6–H15 0.902 1.092 10.809
C7–H16 1.034 1.089 2.219
C7–H17 0.999 1.090 3.767
C7–H18 1.020 1.093 2.583
C8–H19 1.088 1.089 -0.032
C8–H20 1.221 1.092 -2.768
C8–H21 0.869 1.091 14.359

OC[C@@H](O)/C=C/CCl

Energy above the relaxed shape: 0.739 eV

atom	x (Å)	y (Å)	z (Å)	Fx (eV/Å)	Fy (eV/Å)	Fz (eV/Å)
O1	-0.312	1.950	-2.648	0.016	-0.033	0.028
C2	-0.054	0.735	-1.980	-0.008	0.028	-0.022
C3	-0.350	0.848	-0.498	0.039	0.083	-0.066
O4	-1.726	1.231	-0.430	0.058	-0.083	0.030
C5	-0.120	-0.440	0.222	-0.181	-0.087	-0.057
C6	0.727	-0.572	1.243	0.034	-0.185	0.931
C7	0.955	-1.859	1.949	-0.444	0.475	0.865
Cl8	0.349	-1.704	4.010	0.869	-0.224	-2.929
H9	-1.196	2.221	-2.384	-0.008	0.007	-0.009
H10	0.997	0.501	-2.128	0.017	-0.004	-0.008
H11	-0.656	-0.081	-2.396	-0.001	0.001	0.000
H12	0.278	1.635	-0.070	-0.008	-0.016	-0.006
H13	-1.958	1.368	0.491	-0.010	0.012	0.008
H14	-0.703	-1.291	-0.118	-0.032	0.005	0.027
H15	1.288	0.285	1.599	0.015	-0.010	-0.045
H16	0.376	-2.665	1.508	-0.265	-0.036	0.544
H17	2.006	-2.134	1.970	-0.088	0.067	0.710

Bond to hydrogen, length, relaxed length, force on H away from its neighbour:
O1–H9 0.962 0.962 0.007
C2–H10 1.087 1.087 0.018
C2–H11 1.096 1.096 0.000
C3–H12 1.094 1.094 -0.018
O4–H13 0.960 0.960 0.012
C5–H14 1.086 1.086 0.005
C6–H15 1.084 1.084 -0.015
C7–H16 1.086 1.086 -0.053
C7–H17 1.087 1.087 -0.088

CS(=O)(=O)/C=C/C=N/S

Energy above the relaxed shape: 0.166 eV

atom	x (Å)	y (Å)	z (Å)	Fx (eV/Å)	Fy (eV/Å)	Fz (eV/Å)
C1	1.988	2.118	-0.191	0.011	-0.008	-0.044
S2	0.226	2.019	-0.197	0.008	0.046	-0.092
O3	-0.256	2.826	-1.278	0.006	-0.001	0.022
O4	-0.234	2.240	1.142	0.000	-0.030	-0.010
C5	-0.083	0.344	-0.618	0.538	-0.661	-2.435
C6	-0.629	-0.489	0.276	0.007	-0.053	-0.135
C7	-0.959	-1.864	-0.050	-0.003	-0.032	-0.006
N8	-1.456	-2.615	0.865	0.000	0.011	0.009
S9	-1.806	-4.207	0.425	-0.005	-0.001	-0.010
H10	2.380	1.455	0.574	0.006	-0.005	0.018
H11	2.226	3.155	0.039	-0.005	0.001	0.002
H12	2.363	1.858	-1.178	-0.013	0.003	0.025
H13	0.162	0.042	-1.743	-0.572	0.697	2.624
H14	-0.849	-0.143	1.277	0.014	0.018	0.011
H15	-0.769	-2.210	-1.069	0.006	0.016	0.015
H16	-2.282	-4.557	1.622	0.000	-0.001	0.006

Bond to hydrogen, length, relaxed length, force on H away from its neighbour:
C1–H10 1.086 1.086 0.018
C1–H11 1.089 1.089 0.000
C1–H12 1.087 1.087 -0.028
C5–H13 1.190 1.082 -2.775
C6–H14 1.082 1.082 0.013
C7–H15 1.093 1.093 -0.018
S9–H16 1.335 1.335 0.006